**Calculated conformers (gas phase, atoms numbered as in the SMILES, hydrogens last, machine-learned potential, ±0.1 kcal/mol)**

**O=C(N[C@H]1[C@@H](F)CCCN1CNc1cnc[nH]1)c1c[nH]nn1**

conformer,shape,ΔE (kcal/mol)
1,O1-C2-N3-C4 2°; C2-N3-C4-C5 116°; C9-N10-C11-N12 -61°; N10-C11-N12-C13 -149°; C11-N12-C13-C14 -96°; N3 on C4 equatorial; F6 on C5 axial; C11 on N10 equatorial; hydrogen bond N17-H···O1 1.89 Å,0.00
2,O1-C2-N3-C4 7°; C2-N3-C4-C5 137°; C9-N10-C11-N12 -175°; N10-C11-N12-C13 63°; C11-N12-C13-C14 152°; N3 on C4 axial; F6 on C5 equatorial; C11 on N10 equatorial; hydrogen bond N12-H···O1 2.11 Å; hydrogen bond N17-H···N10 2.22 Å,0.55
3,O1-C2-N3-C4 0°; C2-N3-C4-C5 137°; C9-N10-C11-N12 -66°; N10-C11-N12-C13 162°; C11-N12-C13-C14 -1°; N3 on C4 equatorial; F6 on C5 axial; C11 on N10 equatorial; hydrogen bond N12-H···O1 2.02 Å,2.34
4,O1-C2-N3-C4 167°; C2-N3-C4-C5 149°; C9-N10-C11-N12 -57°; N10-C11-N12-C13 -165°; C11-N12-C13-C14 0°; N3 on C4 equatorial; F6 on C5 axial; C11 on N10 equatorial; hydrogen bond N12-H···N22 2.24 Å,7.34
5,O1-C2-N3-C4 175°; C2-N3-C4-C5 110°; C9-N10-C11-N12 72°; N10-C11-N12-C13 75°; C11-N12-C13-C14 130°; N3 on C4 equatorial; F6 on C5 axial; C11 on N10 equatorial; hydrogen bond N17-H···N10 2.28 Å,8.64

**O=C(N[C@H]1[C@H](S)CC[C@H]1/C=N/O)[C@@H]1CO[C@@H]2CCCC[C@@H]21**

conformer,shape,ΔE (kcal/mol)
1,O1-C2-N3-C4 4°; C2-N3-C4-C5 94°; C4-C5-S6-H25 64°; C8-C9-C10-N11 -5°; C10-N11-O12-H32 177°; hydrogen bond N3-H···O15 2.10 Å,0.00
2,O1-C2-N3-C4 -7°; C2-N3-C4-C5 143°; C4-C5-S6-H25 -59°; C8-C9-C10-N11 112°; C10-N11-O12-H32 -180°; O15 on C16 axial; C13 on C21 equatorial; hydrogen bond N3-H···N11 2.29 Å,0.71
3,O1-C2-N3-C4 9°; C2-N3-C4-C5 -175°; C4-C5-S6-H25 163°; C8-C9-C10-N11 24°; C10-N11-O12-H32 177°; O15 on C16 axial; C13 on C21 equatorial,0.99
4,O1-C2-N3-C4 -7°; C2-N3-C4-C5 102°; C4-C5-S6-H25 -18°; C8-C9-C10-N11 -150°; C10-N11-O12-H32 -177°; O15 on C16 axial; C13 on C21 equatorial,1.53
5,O1-C2-N3-C4 -7°; C2-N3-C4-C5 90°; C4-C5-S6-H25 64°; C8-C9-C10-N11 -131°; C10-N11-O12-H32 -179°; O15 on C16 axial; C13 on C21 equatorial,2.31